Effects of one substituent (calculated, isolated molecules, 298.15 K, ±0.5 kcal/mol)

Bond dissociation enthalpy:

substituent	molecule	product	bond dissociation enthalpy (kcal/mol)
methoxy	COC(CC=O)CCO	[CH2]C(CCO)OC + [CH]=O	81.8
aminomethyl	NCC(CC=O)CCO	[CH2]C(CN)CCO + [CH]=O	83.2
cyclobutyl	O=CCC(CCO)C1CCC1	[CH]=O + [CH2]C(CCO)C1CCC1	83.6
H	O=CCCCCO	[CH]=O + [CH2]CCCO	84.0
trifluoromethoxy	O=CCC(CCO)OC(F)(F)F	[CH]=O + [CH2]C(CCO)OC(F)(F)F	84.3

substituent	molecule	product	bond dissociation enthalpy (kcal/mol)
methylthio	CSCOC(=O)C[N+](=O)[O-]	[CH2]SC + [O]C(=O)C[N+](=O)[O-]	84.6
acetamido	CC(=O)NCOC(=O)C[N+](=O)[O-]	[CH2]NC(C)=O + [O]C(=O)C[N+](=O)[O-]	89.8
methoxy	COCOC(=O)C[N+](=O)[O-]	[CH2]OC + [O]C(=O)C[N+](=O)[O-]	93.8
ethyl	CCCOC(=O)C[N+](=O)[O-]	[CH2]CC + [O]C(=O)C[N+](=O)[O-]	94.2
isopropyl	CC(C)COC(=O)C[N+](=O)[O-]	[CH2]C(C)C + [O]C(=O)C[N+](=O)[O-]	94.6

Deprotonation enthalpy:

substituent	molecule	product	deprotonation enthalpy (kcal/mol)
phenyl	COc1ccc2c(-c3ccccc3)c[nH]c2c1	COc1ccc2c(-c3ccccc3)c[n-]c2c1	343.1
acetoxy	COc1ccc2c(OC(C)=O)c[nH]c2c1	COc1ccc2c(OC(C)=O)c[n-]c2c1	343.6
tert-butyl	COc1ccc2c(C(C)(C)C)c[nH]c2c1	COc1ccc2c(C(C)(C)C)c[n-]c2c1	349.3
cyclopropyl	COc1ccc2c(C3CC3)c[nH]c2c1	COc1ccc2c(C3CC3)c[n-]c2c1	349.5
dimethylamino	COc1ccc2c(N(C)C)c[nH]c2c1	COc1ccc2c(N(C)C)c[n-]c2c1	350.2